**Effects of one substituent, calculated (gas phase, 298.15 K, ±0.5 kcal/mol)**

Bond dissociation enthalpy

| substituent | molecule | product | bond dissociation enthalpy (kcal/mol) |
| --- | --- | --- | --- |
| fluoro | O=C1CC(F)CCN1c1ccccc1 | O=C1C[C](F)CCN1c1ccccc1 + [H] | 99.2 |
| methyl | CC1CCN(c2ccccc2)C(=O)C1 | C[C]1CCN(c2ccccc2)C(=O)C1 + [H] | 96.8 |
| isopropyl | CC(C)C1CCN(c2ccccc2)C(=O)C1 | CC(C)[C]1CCN(c2ccccc2)C(=O)C1 + [H] | 96.3 |
| methylsulfonyl | CS(=O)(=O)C1CCN(c2ccccc2)C(=O)C1 | CS(=O)(=O)[C]1CCN(c2ccccc2)C(=O)C1 + [H] | 95.9 |
| amino | NC1CCN(c2ccccc2)C(=O)C1 | N[C]1CCN(c2ccccc2)C(=O)C1 + [H] | 91.3 |
| methylthio | CSC1CCN(c2ccccc2)C(=O)C1 | CS[C]1CCN(c2ccccc2)C(=O)C1 + [H] | 92.0 |
| trifluoromethyl | O=C1CC(C(F)(F)F)CCN1c1ccccc1 | O=C1C[C](C(F)(F)F)CCN1c1ccccc1 + [H] | 98.7 |
| H | O=C1CCCCN1c1ccccc1 | O=C1C[CH]CCN1c1ccccc1 + [H] | 97.9 |
| carboxy | O=C(O)C1CCN(c2ccccc2)C(=O)C1 | O=C(O)[C]1CCN(c2ccccc2)C(=O)C1 + [H] | 90.3 |
| carbamoyl | NC(=O)C1CCN(c2ccccc2)C(=O)C1 | NC(=O)[C]1CCN(c2ccccc2)C(=O)C1 + [H] | 91.7 |
| chloro | O=C1CC(Cl)CCN1c1ccccc1 | O=C1C[C](Cl)CCN1c1ccccc1 + [H] | 96.5 |
| bromo | O=C1CC(Br)CCN1c1ccccc1 | O=C1C[C](Br)CCN1c1ccccc1 + [H] | 97.4 |
| mercapto | O=C1CC(S)CCN1c1ccccc1 | O=C1C[C](S)CCN1c1ccccc1 + [H] | 92.8 |
| tert-butyl | CC(C)(C)C1CCN(c2ccccc2)C(=O)C1 | CC(C)(C)[C]1CCN(c2ccccc2)C(=O)C1 + [H] | 95.9 |
| methoxy | COC1CCN(c2ccccc2)C(=O)C1 | CO[C]1CCN(c2ccccc2)C(=O)C1 + [H] | 95.4 |
| aminomethyl | NCC1CCN(c2ccccc2)C(=O)C1 | NC[C]1CCN(c2ccccc2)C(=O)C1 + [H] | 97.6 |
| dimethylamino | CN(C)C1CCN(c2ccccc2)C(=O)C1 | CN(C)[C]1CCN(c2ccccc2)C(=O)C1 + [H] | 91.6 |
| nitro | O=C1CC([N+](=O)[O-])CCN1c1ccccc1 | O=C1C[C]([N+](=O)[O-])CCN1c1ccccc1 + [H] | 93.1 |
| hydroxymethyl | O=C1CC(CO)CCN1c1ccccc1 | O=C1C[C](CO)CCN1c1ccccc1 + [H] | 98.0 |
| acetoxy | CC(=O)OC1CCN(c2ccccc2)C(=O)C1 | CC(=O)O[C]1CCN(c2ccccc2)C(=O)C1 + [H] | 99.1 |
| ethyl | CCC1CCN(c2ccccc2)C(=O)C1 | CC[C]1CCN(c2ccccc2)C(=O)C1 + [H] | 96.6 |
| ethynyl | C#CC1CCN(c2ccccc2)C(=O)C1 | C#C[C]1CCN(c2ccccc2)C(=O)C1 + [H] | 86.4 |
| hydroxy | O=C1CC(O)CCN1c1ccccc1 | O=C1C[C](O)CCN1c1ccccc1 + [H] | 94.9 |
| cyclopropyl | O=C1CC(C2CC2)CCN1c1ccccc1 | O=C1C[C](C2CC2)CCN1c1ccccc1 + [H] | 95.4 |
| cyano | N#CC1CCN(c2ccccc2)C(=O)C1 | N#C[C]1CCN(c2ccccc2)C(=O)C1 + [H] | 89.4 |
| formyl | O=CC1CCN(c2ccccc2)C(=O)C1 | O=C[C]1CCN(c2ccccc2)C(=O)C1 + [H] | 86.4 |
| methoxycarbonyl | COC(=O)C1CCN(c2ccccc2)C(=O)C1 | COC(=O)[C]1CCN(c2ccccc2)C(=O)C1 + [H] | 89.8 |
| vinyl | C=CC1CCN(c2ccccc2)C(=O)C1 | C=C[C]1CCN(c2ccccc2)C(=O)C1 + [H] | 83.0 |
| acetamido | CC(=O)NC1CCN(c2ccccc2)C(=O)C1 | CC(=O)N[C]1CCN(c2ccccc2)C(=O)C1 + [H] | 94.5 |
| acetyl | CC(=O)C1CCN(c2ccccc2)C(=O)C1 | CC(=O)[C]1CCN(c2ccccc2)C(=O)C1 + [H] | 88.6 |

Deprotonation enthalpy

| substituent | molecule | product | deprotonation enthalpy (kcal/mol) |
| --- | --- | --- | --- |
| methoxycarbonyl | COC(=O)CCCCCC=O | COC(=O)[CH-]CCCCC=O | 365.9 |
| carbamoyl | NC(=O)CCCCCC=O | NC(=O)[CH-]CCCCC=O | 366.4 |
| carboxy | O=CCCCCCC(=O)O | O=CCCCC[CH-]C(=O)O | 358.9 |
| methylsulfonyl | CS(=O)(=O)CCCCCC=O | CS(=O)(=O)[CH-]CCCCC=O | 362.4 |
| cyano | N#CCCCCCC=O | N#C[CH-]CCCCC=O | 370.0 |
| nitro | O=CCCCCC[N+](=O)[O-] | O=CCCCC[CH-][N+](=O)[O-] | 350.2 |
| formyl | O=CCCCCCC=O | O=C[CH-]CCCCC=O | 356.2 |
| acetyl | CC(=O)CCCCCC=O | CC(=O)[CH-]CCCCC=O | 357.5 |

Hydrogenation of the C=O bond with [H][H]

| substituent | molecule | product | reaction enthalpy (kcal/mol) |
| --- | --- | --- | --- |
| methylthio | CSC(=O)C=O | CSC(=O)CO | -26.0 |
| amino | NC(=O)C=O | NC(=O)CO | -21.2 |
| dimethylamino | CN(C)C(=O)C=O | CN(C)C(=O)CO | -24.6 |
| acetoxy | CC(=O)OC(=O)C=O | CC(=O)OC(=O)CO | -24.6 |
| acetamido | CC(=O)NC(=O)C=O | CC(=O)NC(=O)CO | -22.2 |
| methylsulfinyl | CS(=O)C(=O)C=O | CS(=O)C(=O)CO | -28.5 |
| nitro | O=CC(=O)[N+](=O)[O-] | O=C(CO)[N+](=O)[O-] | -29.2 |
| chloro | O=CC(=O)Cl | O=C(Cl)CO | -26.2 |
| trifluoromethoxy | O=CC(=O)OC(F)(F)F | O=C(CO)OC(F)(F)F | -27.0 |
| methylsulfonyl | CS(=O)(=O)C(=O)C=O | CS(=O)(=O)C(=O)CO | -28.1 |
| H | O=CC=O | O=CCO | -24.5 |
| fluoro | O=CC(=O)F | O=C(F)CO | -27.1 |
| bromo | O=CC(=O)Br | O=C(Br)CO | -26.0 |
| hydroxy | O=CC(=O)O | O=C(O)CO | -25.1 |
| mercapto | O=CC(=O)S | O=C(S)CO | -22.3 |
| methoxy | COC(=O)C=O | COC(=O)CO | -26.0 |
| phenoxy | O=CC(=O)Oc1ccccc1 | O=C(CO)Oc1ccccc1 | -26.2 |